## Calculated enthalpies of isomers of C7H7NO3 (isolated molecules, 298.15 K, machine-learned potential, ±0.2 kcal/mol)

isomer: relative enthalpy (kcal/mol)
C#CCCC(=O)/N=C\C(=O)O: 0.4
C#CCCC(=O)/N=C/C(=O)O: 0.0